**Computed enthalpies of homolysis (gas phase, 298.15 K, some bonds left out, machine-learned potential, ±0.6 kcal/mol)**

C=CC(N=C=O)c1ccc(C)cc1

| bond | radicals formed | enthalpy of homolysis (kcal/mol) |
| --- | --- | --- |
| C-H | C=CC(N=C=O)c1[c]cc(C)cc1 + hydrogen atom ([H]) | 112.8 |
| C-H | C=CC(N=C=O)c1c[c]c(C)cc1 + hydrogen atom ([H]) | 112.8 |
| C-H | [CH]=CC(N=C=O)c1ccc(C)cc1 + hydrogen atom ([H]) | 112.1 |
| C-H | C=[C]C(N=C=O)c1ccc(C)cc1 + hydrogen atom ([H]) | 109.9 |
| C-C | C=CC(N=C=O)c1cc[c]cc1 + methyl radical ([CH3]) | 103.8 |
| C-H | [CH2]c1ccc(C(C=C)N=C=O)cc1 + hydrogen atom ([H]) | 89.6 |
| C-C | C=C[CH]N=C=O + Cc1cc[c]cc1 | 83.6 |
| C-C | vinyl radical ([CH]=C) + Cc1ccc([CH]N=C=O)cc1 | 82.6 |
| C-H | C=C[C](N=C=O)c1ccc(C)cc1 + hydrogen atom ([H]) | 73.7 |
| C-N | C=C[CH]c1ccc(C)cc1 + [N]=C=O | 69.6 |

CC(=O)C(=O)CCC(=O)N(C)C

| bond | radicals formed | enthalpy of homolysis (kcal/mol) |
| --- | --- | --- |
| C-H | [CH2]C(=O)C(=O)CCC(=O)N(C)C + hydrogen atom ([H]) | 96.0 |
| C-H | CC(=O)C(=O)C[CH]C(=O)N(C)C + hydrogen atom ([H]) | 94.9 |
| C-H | CC(=O)C(=O)[CH]CC(=O)N(C)C + hydrogen atom ([H]) | 93.2 |
| C-N | CC(=O)C(=O)CC[C]=O + C[N]C | 92.9 |
| C-H | [CH2]N(C)C(=O)CCC(=O)C(C)=O + hydrogen atom ([H]) | 92.5 |
| C-N | C[N]C(=O)CCC(=O)C(C)=O + methyl radical ([CH3]) | 89.2 |
| C-C | [CH2]CC(=O)C(C)=O + CN(C)[C]=O | 87.8 |
| C-C | CC(=O)[C]=O + [CH2]CC(=O)N(C)C | 87.3 |
| C-C | methyl radical ([CH3]) + CN(C)C(=O)CCC(=O)[C]=O | 86.1 |
| C-C | [CH2]C(=O)C(C)=O + [CH2]C(=O)N(C)C | 82.8 |
| C-C | acetyl radical (C[C]=O) + CN(C)C(=O)CC[C]=O | 75.9 |

C1COC2OCCC2C1

| bond | radicals formed | enthalpy of homolysis (kcal/mol) |
| --- | --- | --- |
| C-H | [CH]1COC2OCCC2C1 + hydrogen atom ([H]) | 99.6 |
| C-H | [CH]1COC2OCCCC12 + hydrogen atom ([H]) | 98.5 |
| C-H | [CH]1CCOC2OCCC12 + hydrogen atom ([H]) | 98.0 |
| C-H | C1COC2OCC[C]2C1 + hydrogen atom ([H]) | 98.0 |
| C-H | C1CO[C]2OCCC2C1 + hydrogen atom ([H]) | 96.8 |
| C-H | [CH]1CCC2CCOC2O1 + hydrogen atom ([H]) | 96.2 |
| C-H | [CH]1CC2CCCOC2O1 + hydrogen atom ([H]) | 95.2 |

Cc1ccc(C=CC(=O)OCS(C)(=O)=O)cc1

| bond | radicals formed | enthalpy of homolysis (kcal/mol) |
| --- | --- | --- |
| C-C | Cc1cc[c]cc1 + [CH]=CC(=O)OCS(C)(=O)=O | 120.4 |
| C-H | Cc1ccc(C=[C]C(=O)OCS(C)(=O)=O)cc1 + hydrogen atom ([H]) | 113.3 |
| C-H | Cc1c[c]c(C=CC(=O)OCS(C)(=O)=O)cc1 + hydrogen atom ([H]) | 113.2 |
| C-H | Cc1[c]cc(C=CC(=O)OCS(C)(=O)=O)cc1 + hydrogen atom ([H]) | 112.8 |
| C-C | [CH]=Cc1ccc(C)cc1 + CS(=O)(=O)CO[C]=O | 109.1 |
| C-H | [CH2]S(=O)(=O)COC(=O)C=Cc1ccc(C)cc1 + hydrogen atom ([H]) | 104.4 |
| C-H | Cc1ccc([C]=CC(=O)OCS(C)(=O)=O)cc1 + hydrogen atom ([H]) | 104.3 |
| C-C | methyl radical ([CH3]) + CS(=O)(=O)COC(=O)C=Cc1cc[c]cc1 | 104.1 |
| C-O | Cc1ccc(C=C[C]=O)cc1 + CS(=O)(=O)C[O] | 99.7 |
| C-H | Cc1ccc(C=CC(=O)O[CH]S(C)(=O)=O)cc1 + hydrogen atom ([H]) | 98.7 |
| C-O | Cc1ccc(C=CC([O])=O)cc1 + [CH2]S(C)(=O)=O | 88.1 |
| C-H | [CH2]c1ccc(C=CC(=O)OCS(C)(=O)=O)cc1 + hydrogen atom ([H]) | 87.9 |
| C-S | Cc1ccc(C=CC(=O)OC[S](=O)=O)cc1 + methyl radical ([CH3]) | 71.8 |

C#Cc1ccc2cccc(C(C)(C)C)c2c1

| bond | radicals formed | enthalpy of homolysis (kcal/mol) |
| --- | --- | --- |
| C-C | [C]#C + CC(C)(C)c1cccc2cc[c]cc12 | 140.0 |
| C-H | [C]#Cc1ccc2cccc(C(C)(C)C)c2c1 + hydrogen atom ([H]) | 129.4 |
| C-H | C#Cc1[c]cc2cccc(C(C)(C)C)c2c1 + hydrogen atom ([H]) | 114.2 |
| C-H | C#Cc1ccc2[c]ccc(C(C)(C)C)c2c1 + hydrogen atom ([H]) | 113.4 |
| C-H | C#Cc1c[c]c2cccc(C(C)(C)C)c2c1 + hydrogen atom ([H]) | 113.0 |
| C-H | C#Cc1ccc2c[c]cc(C(C)(C)C)c2c1 + hydrogen atom ([H]) | 112.6 |
| C-H | C#Cc1ccc2cc[c]c(C(C)(C)C)c2c1 + hydrogen atom ([H]) | 110.0 |
| C-H | C#Cc1[c]c2c(C(C)(C)C)cccc2cc1 + hydrogen atom ([H]) | 109.1 |
| C-H | C#Cc1ccc2cccc(C([CH2])(C)C)c2c1 + hydrogen atom ([H]) | 99.6 |
| C-C | C#Cc1ccc2ccc[c]c2c1 + tert-butyl radical (C[C](C)C) | 93.8 |
| C-C | C#Cc1ccc2cccc([C](C)C)c2c1 + methyl radical ([CH3]) | 73.9 |

CN(CS)C(=O)CCO

| bond | radicals formed | enthalpy of homolysis (kcal/mol) |
| --- | --- | --- |
| O-H | CN(CS)C(=O)CC[O] + hydrogen atom ([H]) | 108.0 |
| C-O | [CH2]CC(=O)N(C)CS + hydroxyl radical ([OH]) | 97.3 |
| C-H | CN(CS)C(=O)[CH]CO + hydrogen atom ([H]) | 96.7 |
| C-H | CN(CS)C(=O)C[CH]O + hydrogen atom ([H]) | 94.8 |
| C-H | CN([CH]S)C(=O)CCO + hydrogen atom ([H]) | 94.3 |
| C-N | C[N]CS + O=[C]CCO | 93.7 |
| C-H | [CH2]N(CS)C(=O)CCO + hydrogen atom ([H]) | 93.6 |
| C-N | methyl radical ([CH3]) + O=C(CCO)[N]CS | 90.8 |
| C-C | CN([C]=O)CS + [CH2]CO | 90.0 |
| S-H | CN(C[S])C(=O)CCO + hydrogen atom ([H]) | 88.3 |
| C-C | [CH2]C(=O)N(C)CS + [CH2]O | 86.5 |
| C-N | C[N]C(=O)CCO + [CH2]S | 85.8 |
| C-S | [CH2]N(C)C(=O)CCO + sulfanyl radical ([SH]) | 68.1 |

CC(=O)c1nnccc1CSC1CCCNC1

| bond | radicals formed | enthalpy of homolysis (kcal/mol) |
| --- | --- | --- |
| C-H | CC(=O)c1nnc[c]c1CSC1CCCNC1 + hydrogen atom ([H]) | 112.2 |
| C-H | CC(=O)c1nn[c]cc1CSC1CCCNC1 + hydrogen atom ([H]) | 109.4 |
| C-H | CC(=O)c1nnccc1CSC1C[CH]CNC1 + hydrogen atom ([H]) | 100.3 |
| C-H | CC(=O)c1nnccc1CSC1[CH]CCNC1 + hydrogen atom ([H]) | 99.4 |
| C-C | CC(=O)c1[c]ccnn1 + [CH2]SC1CCCNC1 | 96.5 |
| N-H | CC(=O)c1nnccc1CSC1CCC[N]C1 + hydrogen atom ([H]) | 96.1 |
| C-H | [CH2]C(=O)c1nnccc1CSC1CCCNC1 + hydrogen atom ([H]) | 95.6 |
| C-C | acetyl radical (C[C]=O) + [c]1nnccc1CSC1CCCNC1 | 94.0 |
| C-H | CC(=O)c1nnccc1CS[C]1CCCNC1 + hydrogen atom ([H]) | 93.2 |
| C-H | CC(=O)c1nnccc1CSC1[CH]NCCC1 + hydrogen atom ([H]) | 93.1 |
| C-H | CC(=O)c1nnccc1CSC1CC[CH]NC1 + hydrogen atom ([H]) | 92.4 |
| C-C | methyl radical ([CH3]) + O=[C]c1nnccc1CSC1CCCNC1 | 89.3 |
| C-S | CC(=O)c1nnccc1C[S] + [CH]1CCCNC1 | 76.8 |
| C-S | [CH2]c1ccnnc1C(C)=O + [S]C1CCCNC1 | 63.7 |

cyanoacetylene (C#CC#N)

| bond | radicals formed | enthalpy of homolysis (kcal/mol) |
| --- | --- | --- |
| C-C | [C]#C + [C]#N | 151.3 |
| C-H | [C]#CC#N + hydrogen atom ([H]) | 135.3 |